**Effects of one substituent (calculated, gas phase, 298.15 K, ±0.02 eV)**

Bond dissociation enthalpy

substituent: molecule, product, bond dissociation enthalpy (eV)
4-cyanophenyl: C=CC(OC(=O)CF)c1ccc(C#N)cc1, [CH]=C + N#Cc1ccc([CH]OC(=O)CF)cc1, 3.767
4-pyridyl: C=CC(OC(=O)CF)c1ccncc1, [CH]=C + O=C(CF)O[CH]c1ccncc1, 3.809
4-methoxyphenyl: C=CC(OC(=O)CF)c1ccc(OC)cc1, [CH]=C + COc1ccc([CH]OC(=O)CF)cc1, 3.822
carboxy: C=CC(OC(=O)CF)C(=O)O, [CH]=C + O=C(O)[CH]OC(=O)CF, 4.192
cyclopropyl: C=CC(OC(=O)CF)C1CC1, [CH]=C + O=C(CF)O[CH]C1CC1, 4.240
H: C=CCOC(=O)CF, [CH]=C + [CH2]OC(=O)CF, 4.331
fluoro: C=CC(F)OC(=O)CF, [CH]=C + O=C(CF)O[CH]F, 4.530

Hydrolysis of the C(=O)-N bond with O

substituent: molecule, product, reaction enthalpy (eV)
chloro: NCOC(=O)NCCl, NCCl + NCOC(=O)O, 0.213
methylthio: CSCNC(=O)OCN, CSCN + NCOC(=O)O, 0.332
hydroxy: NCOC(=O)NCO, NCO + NCOC(=O)O, 0.352
cyclopropyl: NCOC(=O)NCC1CC1, NCC1CC1 + NCOC(=O)O, 0.364
amino: NCNC(=O)OCN, NCN + NCOC(=O)O, 0.372
benzyl: NCOC(=O)NCCc1ccccc1, NCCc1ccccc1 + NCOC(=O)O, 0.382
methoxycarbonyl: COC(=O)CNC(=O)OCN, COC(=O)CN + NCOC(=O)O, 0.402
isopropyl: CC(C)CNC(=O)OCN, CC(C)CN + NCOC(=O)O, 0.461

Proton affinity

substituent: molecule, product, proton affinity (eV)
mercapto: SCOCOCS, SCOC[OH+]CS, 8.204
H: COCOCS, COC[OH+]CS, 8.276
vinyl: C=CCOCOCS, C=CCOC[OH+]CS, 8.340
cyclobutyl: SCOCOCC1CCC1, SC[OH+]COCC1CCC1, 8.401
difluoromethyl: FC(F)COCOCS, FC(F)COC[OH+]CS, 8.450
2-oxopropyl: CC(=O)CCOCOCS, CC(=O)CCOC[OH+]CS, 9.107